**Conformers of NNC(=O)c1cnccc1CC(=O)O (computed, isolated molecules, atoms numbered as in the SMILES, hydrogens last, machine-learned potential, ±0.4 kJ/mol)**

conformer: shape | energy above the lowest (kJ/mol)
1: H15-N1-N2-C3 73°; N1-N2-C3-O4 -2°; N2-C3-C5-C6 40°; C9-C10-C11-C12 82°; C10-C11-C12-O13 -103°; hydrogen bond O14-H···O4 1.73 Å | 0.0
2: H15-N1-N2-C3 -32°; N1-N2-C3-O4 -9°; N2-C3-C5-C6 40°; C9-C10-C11-C12 -121°; C10-C11-C12-O13 -2° | 3.9
3: H15-N1-N2-C3 -80°; N1-N2-C3-O4 6°; N2-C3-C5-C6 141°; C9-C10-C11-C12 -85°; C10-C11-C12-O13 -59°; hydrogen bond N2-H···O13 1.97 Å | 9.2
4: H15-N1-N2-C3 25°; N1-N2-C3-O4 7°; N2-C3-C5-C6 -31°; C9-C10-C11-C12 -100°; C10-C11-C12-O13 21° | 10.8
5: H15-N1-N2-C3 44°; N1-N2-C3-O4 3°; N2-C3-C5-C6 -28°; C9-C10-C11-C12 103°; C10-C11-C12-O13 -87°; hydrogen bond O14-H···O4 1.83 Å | 15.5